Bonds broken and formed (computed, isolated molecules, 298.15 K, bond dissociation enthalpies in kcal/mol, from a machine-learned potential, ±0.5 kcal/mol):

COc1ccc(C=NO)cc1 + hydrogen peroxide, OO → ON=Cc1ccc(O)cc1 + methyl hydroperoxide, COO
Broken: C-O in COc1ccc(C=NO)cc1 102.4, O-O in hydrogen peroxide, OO 50.1
Formed: C-O in ON=Cc1ccc(O)cc1 111.9, O-O in methyl hydroperoxide, COO 44.1
ΔH = 152.5 - 156.0 = -3.5 kcal/mol

CP(C)C=NO + methane, C → CC(=NO)P(C)C + hydrogen, [H][H]
Broken: C-H in CP(C)C=NO 98.3, C-H in methane, C 104.7
Formed: C-C in CC(=NO)P(C)C 91.3, H-H in hydrogen, [H][H] 104.1
ΔH = 203.0 - 195.4 = 7.6 kcal/mol